Computed conformers (gas phase, atoms numbered as in the SMILES, hydrogens last, ±0.4 kJ/mol)

CC(C)CNS(=O)(=O)c1cccc(C(N)=O)c1

conformer	shape	relative energy (kJ/mol)
1	C1-C2-C4-N5 -63°; C2-C4-N5-S6 161°; C4-N5-S6-O7 176°; N5-S6-C9-C10 88°; C12-C13-C14-N15 161°	0.00
2	C1-C2-C4-N5 173°; C2-C4-N5-S6 160°; C4-N5-S6-O7 177°; N5-S6-C9-C10 97°; C12-C13-C14-N15 23°	3.10
3	C1-C2-C4-N5 -173°; C2-C4-N5-S6 -161°; C4-N5-S6-O7 -166°; N5-S6-C9-C10 -117°; C12-C13-C14-N15 -160°	3.26
4	C1-C2-C4-N5 64°; C2-C4-N5-S6 -161°; C4-N5-S6-O7 52°; N5-S6-C9-C10 100°; C12-C13-C14-N15 24°	3.52

CC(C)CNS(=O)(=O)c1cccc(C2CC2)c1

conformer	shape	relative energy (kJ/mol)
1	C1-C2-C4-N5 -65°; C2-C4-N5-S6 162°; C4-N5-S6-O7 175°; N5-S6-C9-C10 87°; C12-C13-C14-C15 -34°	0.00
2	C1-C2-C4-N5 -65°; C2-C4-N5-S6 154°; C4-N5-S6-O7 175°; N5-S6-C9-C10 83°; C12-C13-C14-C15 -146°	0.30
3	C1-C2-C4-N5 -59°; C2-C4-N5-S6 -155°; C4-N5-S6-O7 54°; N5-S6-C9-C10 -83°; C12-C13-C14-C15 -34°	1.48
4	C1-C2-C4-N5 61°; C2-C4-N5-S6 151°; C4-N5-S6-O7 165°; N5-S6-C9-C10 -71°; C12-C13-C14-C15 -146°	3.39
5	C1-C2-C4-N5 64°; C2-C4-N5-S6 -160°; C4-N5-S6-O7 52°; N5-S6-C9-C10 -89°; C12-C13-C14-C15 71°	4.05

CC(C)CNS(=O)(=O)c1cccc(C=O)c1

conformer	shape	relative energy (kJ/mol)
1	C1-C2-C4-N5 64°; C2-C4-N5-S6 -159°; C4-N5-S6-O7 51°; N5-S6-C9-C10 -90°; C12-C13-C14-O15 1°	0.00
2	C1-C2-C4-N5 64°; C2-C4-N5-S6 -159°; C4-N5-S6-O7 50°; N5-S6-C9-C10 88°; C12-C13-C14-O15 -2°	0.11
3	C1-C2-C4-N5 63°; C2-C4-N5-S6 -160°; C4-N5-S6-O7 52°; N5-S6-C9-C10 94°; C12-C13-C14-O15 -178°	1.93
4	C1-C2-C4-N5 -59°; C2-C4-N5-S6 -77°; C4-N5-S6-O7 -19°; N5-S6-C9-C10 -118°; C12-C13-C14-O15 1°	2.09
5	C1-C2-C4-N5 -173°; C2-C4-N5-S6 -156°; C4-N5-S6-O7 -29°; N5-S6-C9-C10 -106°; C12-C13-C14-O15 1°	2.64

CC(C)CNS(=O)(=O)c1cccc(Cl)c1

conformer	shape	relative energy (kJ/mol)
1	C1-C2-C4-N5 60°; C2-C4-N5-S6 161°; C4-N5-S6-O7 175°; N5-S6-C9-C10 -94°	0.00
2	C1-C2-C4-N5 -65°; C2-C4-N5-S6 152°; C4-N5-S6-O7 176°; N5-S6-C9-C10 85°	0.74
3	C1-C2-C4-N5 -60°; C2-C4-N5-S6 -154°; C4-N5-S6-O7 -176°; N5-S6-C9-C10 92°	0.84
4	C1-C2-C4-N5 -64°; C2-C4-N5-S6 154°; C4-N5-S6-O7 162°; N5-S6-C9-C10 -75°	2.61
5	C1-C2-C4-N5 -176°; C2-C4-N5-S6 84°; C4-N5-S6-O7 -25°; N5-S6-C9-C10 -106°	2.93

CC(C)CNS(=O)(=O)c1cccc(S(C)(=O)=O)c1

conformer	shape	relative energy (kJ/mol)
1	C1-C2-C4-N5 -64°; C2-C4-N5-S6 160°; C4-N5-S6-O7 177°; N5-S6-C9-C10 94°; C12-C13-S14-C15 97°	0.00
2	C1-C2-C4-N5 -177°; C2-C4-N5-S6 160°; C4-N5-S6-O7 177°; N5-S6-C9-C10 95°; C12-C13-S14-C15 96°	0.37
3	C1-C2-C4-N5 -63°; C2-C4-N5-S6 160°; C4-N5-S6-O7 176°; N5-S6-C9-C10 -97°; C12-C13-S14-C15 -96°	0.59
4	C1-C2-C4-N5 60°; C2-C4-N5-S6 153°; C4-N5-S6-O7 175°; N5-S6-C9-C10 -103°; C12-C13-S14-C15 -96°	2.03
5	C1-C2-C4-N5 174°; C2-C4-N5-S6 152°; C4-N5-S6-O7 32°; N5-S6-C9-C10 118°; C12-C13-S14-C15 95°	2.81

CC(C)c1cccc(S(=O)(=O)NCC#N)c1

conformer	shape	relative energy (kJ/mol)
1	C1-C2-C4-C5 -59°; C7-C8-S9-O10 27°; C8-S9-N12-C13 -71°; S9-N12-C13-C14 83°	0.00
2	C1-C2-C4-C5 122°; C7-C8-S9-O10 -145°; C8-S9-N12-C13 -60°; S9-N12-C13-C14 85°	0.83
3	C1-C2-C4-C5 112°; C7-C8-S9-O10 159°; C8-S9-N12-C13 -104°; S9-N12-C13-C14 78°	6.70
4	C1-C2-C4-C5 -56°; C7-C8-S9-O10 162°; C8-S9-N12-C13 -94°; S9-N12-C13-C14 83°	6.79
5	C1-C2-C4-C5 115°; C7-C8-S9-O10 -163°; C8-S9-N12-C13 64°; S9-N12-C13-C14 175°	7.03